Bond lengths and angles of COc1ccnc(OC(C)=O)c1 (computed, gas phase, atoms numbered as in the SMILES, hydrogens last)

bond: length (Å)
C1-O2: 1.419
O2-C3: 1.347
C3:C4: 1.399
C4:C5: 1.377
C5:N6: 1.345
N6:C7: 1.311
C7-O8: 1.388
O8-C9: 1.362
C9-C10: 1.497
C9=O11: 1.199
C7:C12: 1.392
C12:C3: 1.387

angle: value (degrees)
C1-O2-C3: 116.9
O2-C3-C4: 116.7
O2-C3-C12: 124.6
C4-C3-C12: 118.8
C3-C4-C5: 118.3
C4-C5-N6: 124.1
C5-N6-C7: 115.8
N6-C7-O8: 114.4
N6-C7-C12: 126.3
O8-C7-C12: 119.2
C7-O8-C9: 117.9
O8-C9-C10: 109.8
O8-C9-O11: 123.9
C10-C9-O11: 126.3